Au10 clusters (machine-learned potential, ±0.5 kcal/mol), computed:

isomer,shape,neighbours per atom,mean bond (Å),relative energy (kcal/mol)
A,flat,3.8,2.67,0
B,compact,4.2,2.71,1
C,round,3.6,2.66,3
D,compact,4.4,2.71,4
E,compact,4.6,2.75,6

Isomer A (Å):
10
Au10
Au     -1.060     -1.524     -1.175
Au      1.287     -2.694     -1.579
Au      2.668     -2.269     -3.805
Au     -0.095     -3.149      0.684
Au      4.649     -5.482     -0.086
Au      2.287     -4.336      0.304
Au      3.272     -5.951      2.154
Au      3.671     -3.879     -1.955
Au      0.304     -1.082     -3.430
Au      0.899     -4.781      2.522

Isomer B (Å):
10
Au10
Au      3.963     -1.595     -3.299
Au      4.737      0.291     -1.534
Au      1.960     -2.821     -4.515
Au      3.200     -0.832     -5.737
Au     -0.479     -3.590     -3.956
Au      1.322      0.916     -4.565
Au      2.106      0.176     -2.124
Au      0.160     -1.124     -3.350
Au      3.181      1.807     -6.305
Au      4.045      1.146     -3.916

Isomer C (Å):
atom,x,y,z
Au,-1.750,3.318,0.307
Au,1.105,-0.301,2.041
Au,0.386,1.843,0.675
Au,0.016,-1.993,3.722
Au,-2.005,0.751,0.097
Au,-3.181,-1.591,-0.292
Au,-1.260,-1.483,1.529
Au,-0.694,-1.320,-1.163
Au,1.644,-0.138,-0.541
Au,1.369,-1.599,-2.700

Au8 clusters (±0.05 eV):

| isomer | shape | neighbours per atom | mean bond (Å) | relative energy (eV) |
| --- | --- | --- | --- | --- |
| A | flat | 3.0 | 2.62 | 0.0 |
| B | round | 4.5 | 2.73 | 0.2 |
| C | flat | 3.5 | 2.66 | 0.3 |
| D | compact | 3.8 | 2.69 | 0.3 |

Isomer A (Å):
8
Au8
Au     -1.454      2.566     -1.221
Au     -1.805      3.069      1.409
Au     -1.224      4.949     -0.261
Au     -1.421      0.811     -3.110
Au     -2.592     -1.914      0.926
Au     -2.333      2.216      3.786
Au     -2.332      0.462      1.896
Au     -1.980     -0.040     -0.738

Isomer B (Å):
Au (-0.93, -2.56, -0.82); Au (0.94, -0.78, 0.28); Au (-2.98, -2.77, 0.91); Au (-0.69, -0.04, -1.73); Au (1.38, -3.43, 0.26); Au (-1.80, -0.36, 0.70); Au (-0.01, 0.04, 2.66); Au (-0.51, -2.51, 1.95)

Isomer C (Å):
Au -2.448 2.447 -0.615
Au -4.940 -1.398 -0.494
Au -4.854 1.203 -0.669
Au -0.270 0.958 -0.418
Au -4.706 3.816 -0.824
Au -0.099 3.676 -0.539
Au -2.297 5.089 -0.767
Au -2.593 -0.257 -0.451

Mg10 clusters (from a machine-learned potential, ±0.05 eV):

{"isomer": "A", "shape": "round", "neighbours per atom": "4.8", "mean bond (Å)": "3.04", "relative energy (eV)": "0.0"}
{"isomer": "B", "shape": "round", "neighbours per atom": "4.8", "mean bond (Å)": "3.05", "relative energy (eV)": "0.1"}
{"isomer": "C", "shape": "compact", "neighbours per atom": "5.2", "mean bond (Å)": "3.15", "relative energy (eV)": "1.1"}
{"isomer": "D", "shape": "compact", "neighbours per atom": "5.2", "mean bond (Å)": "3.14", "relative energy (eV)": "1.1"}

Isomer A (Å):
atom,x,y,z
Mg,-2.087,3.212,2.812
Mg,-0.756,0.426,2.525
Mg,2.703,3.471,5.776
Mg,-0.079,5.392,2.260
Mg,-0.094,3.995,4.939
Mg,-1.681,1.436,5.207
Mg,0.202,2.793,0.767
Mg,2.256,3.564,2.844
Mg,1.272,1.134,4.643
Mg,2.149,0.735,1.780

Isomer B (Å):
10
Mg10
Mg     -1.055      1.809      1.726
Mg     -0.442     -1.888     -1.841
Mg      0.429      0.771     -2.547
Mg      1.880      1.995      1.099
Mg      1.388     -0.389      2.649
Mg     -0.132      3.164     -0.805
Mg     -0.806     -1.067      0.902
Mg     -2.122      0.901     -0.948
Mg      2.891      1.949     -1.606
Mg      2.031     -0.754     -0.359

Isomer C (Å):
10
Mg10
Mg     -1.042      3.050      2.804
Mg      0.104      0.354      1.407
Mg      3.999      3.892      0.753
Mg      2.331     -0.678      3.057
Mg      2.104      2.460      3.001
Mg     -2.676      0.378      2.931
Mg     -1.975      2.005      0.100
Mg      0.848      3.367      0.328
Mg      0.040      0.735      4.569
Mg      2.983      1.061      0.412

P4 clusters (from a machine-learned potential, ±0.05 eV):

isomer: A, B, C, D, E
shape: round, flattened, flattened, flat, flat
neighbours per atom: 3.0, 2.5, 2.0, 2.0, 2.0
mean bond (Å): 2.19, 2.17, 2.14, 2.17, 2.08
relative energy (eV): 0.0, 2.2, 2.5, 2.6, 3.3

Isomer A (Å):
P (0.14, -1.50, 2.32); P (-0.38, 0.42, 3.23); P (-1.17, -0.10, 1.26); P (-1.90, -1.14, 3.04)

Isomer B (Å):
P (-0.08, 1.35, 0.36); P (0.90, 0.41, -1.28); P (-0.19, -0.20, 1.81); P (-0.36, -0.91, -0.20)

Isomer C (Å):
P 1.351 1.435 1.501
P 1.724 0.469 -0.374
P -0.378 0.636 -0.755
P -0.650 0.678 1.370

Zn11 clusters (±0.05 eV):

isomer  shape    neighbours per atom  mean bond (Å)  relative energy (eV)
A       compact  4.9                  2.68           0.0
B       compact  4.5                  2.64           0.1
C       compact  4.5                  2.65           0.1
D       compact  4.2                  2.62           0.2

Isomer A (Å):
Zn -0.571 -0.626 -0.952
Zn 2.367 1.973 0.897
Zn -0.025 2.886 0.424
Zn 0.424 1.021 2.340
Zn -0.586 -1.254 1.574
Zn 1.882 -1.265 -2.145
Zn -1.833 0.911 0.845
Zn -1.569 2.941 2.760
Zn -1.316 1.792 -1.551
Zn 1.688 -0.515 0.546
Zn 1.242 1.350 -1.366

Isomer B (Å):
atom,x,y,z
Zn,-0.202,2.348,-2.398
Zn,1.295,-1.826,-2.162
Zn,-3.010,-2.960,-0.869
Zn,-0.567,-0.161,-2.889
Zn,-1.605,1.018,-0.691
Zn,0.777,1.931,-0.000
Zn,1.845,0.712,-2.270
Zn,1.726,-0.629,0.108
Zn,3.291,1.460,-0.280
Zn,-0.397,0.095,1.421
Zn,-0.711,-1.520,-0.567

Isomer C (Å):
Zn (-1.26, 1.83, -1.72); Zn (-2.11, -2.40, 1.55); Zn (2.21, 1.94, -0.24); Zn (-0.62, -0.65, -2.23); Zn (-0.99, -0.11, 0.31); Zn (-0.17, 2.56, 0.67); Zn (1.14, 1.21, -2.60); Zn (-2.63, 1.88, 0.44); Zn (1.42, -0.60, -0.64); Zn (1.15, 0.55, 1.67); Zn (0.72, 3.57, -1.60)

Zn7 clusters (±0.05 eV):

| isomer | shape | relative energy (eV) |
| --- | --- | --- |
| A | long | 0.0 |
| B | long | 0.0 |
| C | flattened | 0.1 |
| D | flattened | 0.1 |
| E | flattened | 0.2 |

Isomer A (Å):
Zn 1.370 1.127 -0.124
Zn 0.378 1.255 2.439
Zn 2.909 0.264 1.987
Zn 0.731 -1.166 1.227
Zn -0.314 -3.413 2.335
Zn -1.547 -2.251 0.169
Zn 0.875 -3.514 -0.147

Isomer B (Å):
Zn 2.287 1.000 -1.351
Zn -1.777 0.683 -1.024
Zn 0.810 1.138 0.848
Zn 0.818 -1.150 -0.812
Zn -1.753 -1.837 0.022
Zn 2.886 -0.538 0.776
Zn -1.749 0.278 1.674

Isomer C (Å):
Zn 0.387 -1.971 -3.695
Zn 0.957 -0.211 -1.769
Zn -3.035 -1.838 0.300
Zn -0.321 -1.334 0.606
Zn 0.739 1.235 0.464
Zn -1.667 0.394 -0.684
Zn -1.550 -2.264 -1.878